# Electron affinities of radicals, computed (isolated molecules, 298.15 K, ±0.5 kcal/mol)

radical	anion	electron affinity (kcal/mol)
O[N]CCC1CC1	O[N-]CCC1CC1	7.0
[O]NCCC1CC1	[O-]NCCC1CC1	11.9
O[N]Cc1cocn1	O[N-]Cc1cocn1	14.7
O[N]C1COC1	O[N-]C1COC1	16.3
[O]NC1COC1	[O-]NC1COC1	17.1
[O]NCc1cocn1	[O-]NCc1cocn1	18.7
O[N]C1CSC(F)C1	O[N-]C1CSC(F)C1	19.8
[O]NC1CSC(F)C1	[O-]NC1CSC(F)C1	22.0
[O]NC1OCCCS1	[O-]NC1OCCCS1	22.1
[O]Nc1c[nH]nn1	[O-]Nc1c[nH]nn1	22.7
O[N]Cc1nnsn1	O[N-]Cc1nnsn1	23.9
[O]NCc1nnsn1	[O-]NCc1nnsn1	24.4
O[N]Cc1cnon1	O[N-]Cc1cnon1	25.5
O[N]c1c[nH]nn1	O[N-]c1c[nH]nn1	27.6
[O]NCc1cnon1	[O-]NCc1cnon1	29.6
ONC1=C[N]N=N1	ONc1c[n-]nn1	70.2